## Conformers of C/N=C(/CC(C)C)c1ccncc1, calculated (gas phase, atoms numbered as in the SMILES, hydrogens last, from a machine-learned potential, ±0.004 eV)

conformer: shape, relative energy (eV)
- 1: N2-C3-C4-C5 116°; C3-C4-C5-C6 -61°; N2-C3-C8-C9 116°, 0.000
- 2: N2-C3-C4-C5 -12°; C3-C4-C5-C6 167°; N2-C3-C8-C9 -65°, 0.029
- 3: N2-C3-C4-C5 -54°; C3-C4-C5-C6 175°; N2-C3-C8-C9 -121°, 0.067